Vibrations of C[Si](C)(C)CSc1nnc(C(F)(F)F)[nH]1, C7H12F3N3SSi, calculated (isolated molecules, harmonic)

Vibrational wavenumbers, cm⁻¹: 10, 18, 28, 60, 102, 114, 131, 149, 152, 167, 187, 193, 206, 222, 233, 247, 271, 312, 388, 413, 449, 510, 522, 563, 586, 596, 644, 662, 680, 699, 706, 710, 738, 762, 766, 776, 802, 866, 874, 882, 1002, 1018, 1053, 1133, 1136, 1181, 1181, 1237, 1268, 1289, 1290, 1296, 1403, 1413, 1440, 1455, 1460, 1461, 1468, 1471, 1478, 1510, 1598, 3026, 3028, 3030, 3051, 3106, 3109, 3110, 3112, 3114, 3120, 3129, 3656
Zero-point energy: 510 kJ/mol
Entropy at 298.15 K (vibrations below 60 cm^-1 counted as 60): 567.9 J/(mol K)
Rotational constants (GHz): 1.114, 0.208, 0.198